Calculated deprotonation enthalpies (isolated molecules, 298.15 K, from a machine-learned potential, ±2 kJ/mol)

CC(=O)CC(C)(C)N(C)C

ion formed	atom	deprotonation enthalpy (kJ/mol)
CC(=O)[CH-]C(C)(C)N(C)C	C	1517.5
[CH2-]C(=O)CC(C)(C)N(C)C	C	1526.0

CS(=O)(=O)c1ccc2c(F)c[nH]c2c1

ion formed	atom	deprotonation enthalpy (kJ/mol)
CS(=O)(=O)c1ccc2c(F)c[n-]c2c1	N	1389.4
[CH2-]S(=O)(=O)c1ccc2c(F)c[nH]c2c1	C	1519.0